Reaction energies (computed, gas phase, 298.15 K, machine-learned potential, ±3 kJ/mol)

reaction	type	heat of reaction (kJ/mol)
C=CC(OC(=O)CSC)C(N)=O + C=CC=C -> CSCC(=O)OC(C(N)=O)C1CC=CCC1	Diels-Alder reaction with 1,3-butadiene	-165.7
C=CC(OC(=O)CSC)C(N)=O + C -> C=CCOC(=O)CSC + CC(N)=O	exchange of groups with methane	23.4
C=CC(OC(=O)CSC)C(N)=O + O -> C=CC(OC(=O)CSC)C(=O)O + N	hydrolysis of the C(=O)-N bond	19.5
C=CC(OC(=O)CSC)C(N)=O + C -> C=CC + CSCC(=O)OCC(N)=O	exchange of groups with methane	18.4
C=CC(OC(=O)CSC)C(N)=O + ClCl -> C=CC(Cl)(OC(=O)CSC)C(N)=O + Cl	chlorination of a saturated carbon	-104.5
C=CC(OC(=O)CSC)C(N)=O + Br -> CSCC(=O)OC(C(N)=O)C(C)Br	addition of hydrogen bromide to the C=C bond	-82.8
C=CC(OC(=O)CSC)C(N)=O + O -> CSCC(=O)OC(CCO)C(N)=O	addition of water to the C=C bond	-42.7
C=CC(OC(=O)CSC)C(N)=O + O -> CSCC(=O)OC(C(N)=O)C(C)O	addition of water to the C=C bond	-55.8
CC(C)(C)c1nc(C(=O)O)co1 + CN -> CNC(=O)c1coc(C(C)(C)C)n1 + O	condensation of the acid with methylamine	-43.1
CC(C)(C)c1nc(C(=O)O)co1 + O[N+](=O)[O-] -> CC(C)(C)c1nc(C(=O)O)c([N+](=O)[O-])o1 + O	nitration of the aromatic ring with nitric acid	-70.7
CC(C)(C)c1nc(C(=O)O)co1 -> CC(C)(C)c1ncco1 + O=C=O	loss of carbon dioxide	-19.8
CC(C)(C)c1nc(C(=O)O)co1 + ClCl -> CC(C)(CCl)c1nc(C(=O)O)co1 + Cl	chlorination of a saturated carbon	-115.3
CC(C)(C)c1nc(C(=O)O)co1 + ClCl -> CC(C)(C)c1nc(C(=O)O)c(Cl)o1 + Cl	chlorination of the aromatic ring	-102.0
CC(C)(C)c1nc(C(=O)O)co1 + CO -> COC(=O)c1coc(C(C)(C)C)n1 + O	esterification with methanol	-17.0
CC(C)(C)c1nc(C(=O)O)co1 + C -> CC + CC(C)c1nc(C(=O)O)co1	exchange of groups with methane	22.3
O=[N+]([O-])c1cccc(CO)n1 + ClCl -> O=[N+]([O-])c1cc(Cl)cc(CO)n1 + Cl	chlorination of the aromatic ring	-115.9
O=[N+]([O-])c1cccc(CO)n1 + 3 [H][H] -> Nc1cccc(CO)n1 + 2 O	reduction of the nitro group with hydrogen	-493.4
O=[N+]([O-])c1cccc(CO)n1 + O[N+](=O)[O-] -> O=[N+]([O-])c1cc(CO)nc([N+](=O)[O-])c1 + O	nitration of the aromatic ring with nitric acid	-103.2
O=[N+]([O-])c1cccc(CO)n1 + ClCl -> O=[N+]([O-])c1ccc(Cl)c(CO)n1 + Cl	chlorination of the aromatic ring	-116.9
O=[N+]([O-])c1cccc(CO)n1 -> O=Cc1cccc([N+](=O)[O-])n1 + [H][H]	loss of hydrogen from the alcohol	76.7
O=[N+]([O-])c1cccc(CO)n1 + ClCl -> O=[N+]([O-])c1cccc(C(O)Cl)n1 + Cl	chlorination of a saturated carbon	-136.7
O=[N+]([O-])c1cccc(CO)n1 + O[N+](=O)[O-] -> O=[N+]([O-])c1ccc([N+](=O)[O-])c(CO)n1 + O	nitration of the aromatic ring with nitric acid	-98.5
O=C(O)C1CCC(CO)C1 + C -> CC1CCC(CO)C1 + O=CO	exchange of groups with methane	40.4
O=C(O)C1CCC(CO)C1 + ClCl -> O=C(O)C1CC(Cl)C(CO)C1 + Cl	chlorination of a saturated carbon	-132.2
O=C(O)C1CCC(CO)C1 + ClCl -> O=C(O)C1CCC(CO)C1Cl + Cl	chlorination of a saturated carbon	-128.8
O=C(O)C1CCC(CO)C1 -> C=C1CCC(C(=O)O)C1 + O	loss of water	29.0
O=C(O)C1CCC(CO)C1 + C -> CC1CCC(C(=O)O)C1 + CO	exchange of groups with methane	23.5
O=C(O)C1CCC(CO)C1 + CN -> CNC(=O)C1CCC(CO)C1 + O	condensation of the acid with methylamine	-36.3
O=C(O)C1CCC(CO)C1 -> OCC1CCCC1 + O=C=O	loss of carbon dioxide	-18.5
O=C(O)C1CCC(CO)C1 + CO -> COC(=O)C1CCC(CO)C1 + O	esterification with methanol	-27.2
C=Cc1cc(C=O)on1 + C=CC=C -> O=Cc1cc(C2CC=CCC2)no1	Diels-Alder reaction with 1,3-butadiene	-161.3
C=Cc1cc(C=O)on1 + Br -> O=Cc1cc(CCBr)no1	addition of hydrogen bromide to the C=C bond	-61.8
C=Cc1cc(C=O)on1 + ClCl -> C=Cc1noc(C=O)c1Cl + Cl	chlorination of the aromatic ring	-95.2
C=Cc1cc(C=O)on1 + C -> C=C + Cc1cc(C=O)on1	exchange of groups with methane	23.8
C=Cc1cc(C=O)on1 + C#N -> C=Cc1cc(C(O)C#N)on1	addition of hydrogen cyanide to the carbonyl group	-40.7
C=Cc1cc(C=O)on1 + CO -> C=Cc1cc(C(O)OC)on1	addition of methanol to the carbonyl group	-44.0
C=Cc1cc(C=O)on1 + Br -> CC(Br)c1cc(C=O)on1	addition of hydrogen bromide to the C=C bond	-64.4
C=Cc1cc(C=O)on1 + [H][H] -> C=Cc1cc(CO)on1	hydrogenation of the C=O bond	-73.3
O=C(CO)CC(O)F + C#N -> N#CC(O)(CO)CC(O)F	addition of hydrogen cyanide to the carbonyl group	-37.8
O=C(CO)CC(O)F + CO -> COC(O)(CO)CC(O)F	addition of methanol to the carbonyl group	-38.5
O=C(CO)CC(O)F + O -> OCC(O)(O)CC(O)F	hydration of the carbonyl group	-36.1
O=C(CO)CC(O)F -> O=CC(=O)CC(O)F + [H][H]	loss of hydrogen from the alcohol	103.7
O=C(CO)CC(O)F + C -> CC(=O)CO + CC(O)F	exchange of groups with methane	8.9
O=C(CO)CC(O)F -> O=C(C=CF)CO + O	loss of water	81.4
O=C(CO)CC(O)F + NO -> OCC(CC(O)F)=NO + O	oxime formation	-38.0
O=C(CO)CC(O)F + [H][H] -> OCC(O)CC(O)F	hydrogenation of the C=O bond	-60.3